**Calculated electron affinities of radicals (gas phase, 298.15 K, ±1.9 kJ/mol)**

| radical | anion | electron affinity (kJ/mol) |
| --- | --- | --- |
| [CH2]S(=O)(=O)OC(C)Cl | [CH2-]S(=O)(=O)OC(C)Cl | 260.5 |